## Tautomeric equilibria (calculated, gas phase, 298.15 K, from a machine-learned potential, ±0.5 kcal/mol)

{"tautomer_a": "COC(O)=CCCCC=CO", "tautomer_b": "COC(=O)CCCCCC=O", "delta_h_a_to_b_kcal_per_mol": -34.4, "delta_g_a_to_b_kcal_per_mol": -33.6}
{"tautomer_a": "COC(O)=CCCCCC=O", "tautomer_b": "COC(=O)CCCCCC=O", "delta_h_a_to_b_kcal_per_mol": -26.5, "delta_g_a_to_b_kcal_per_mol": -25.6}
{"tautomer_a": "COC(=O)CCCCC=CO", "tautomer_b": "COC(=O)CCCCCC=O", "delta_h_a_to_b_kcal_per_mol": -8.5, "delta_g_a_to_b_kcal_per_mol": -8.1}
{"tautomer_a": "O=C(S)C=C(O)Cc1ccco1", "tautomer_b": "O=C(C=C(O)S)Cc1ccco1", "delta_h_a_to_b_kcal_per_mol": 3.7, "delta_g_a_to_b_kcal_per_mol": 3.5}
{"tautomer_a": "OC(S)=CC(O)=Cc1ccco1", "tautomer_b": "O=C(C=C(O)S)Cc1ccco1", "delta_h_a_to_b_kcal_per_mol": -16.1, "delta_g_a_to_b_kcal_per_mol": -16.2}
{"tautomer_a": "O=C(S)CC(=O)Cc1ccco1", "tautomer_b": "O=C(C=C(O)S)Cc1ccco1", "delta_h_a_to_b_kcal_per_mol": 2.7, "delta_g_a_to_b_kcal_per_mol": 3.3}
{"tautomer_a": "O=C(CC(O)=S)Cc1ccco1", "tautomer_b": "O=C(C=C(O)S)Cc1ccco1", "delta_h_a_to_b_kcal_per_mol": -3.0, "delta_g_a_to_b_kcal_per_mol": -2.4}
{"tautomer_a": "O=C1COC=C1[N+](=O)[O-]", "tautomer_b": "O=[N+]([O-])c1cocc1O", "delta_h_a_to_b_kcal_per_mol": -2.8, "delta_g_a_to_b_kcal_per_mol": -2.0}